# Conformers (calculated, gas phase, atoms numbered as in the SMILES, hydrogens last, ±0.1 kcal/mol)

## COC(=O)[C@@H]1CCC[C@@H](C2CC2)O1

conformer: shape | relative energy (kcal/mol)
- 1: C1-O2-C3-O4 0°; O2-C3-C5-C6 -59°; C8-C9-C10-C11 -157°; C3 on C5 axial; C10 on C9 equatorial | 0.00
- 2: C1-O2-C3-O4 0°; O2-C3-C5-C6 155°; C8-C9-C10-C11 -158°; C3 on C5 axial; C10 on C9 equatorial | 0.28
- 3: C1-O2-C3-O4 -1°; O2-C3-C5-C6 150°; C8-C9-C10-C11 -29°; C3 on C5 axial; C10 on C9 equatorial | 2.04
- 4: C1-O2-C3-O4 -1°; O2-C3-C5-C6 -71°; C8-C9-C10-C11 -159° | 3.73
- 5: C1-O2-C3-O4 -1°; O2-C3-C5-C6 102°; C8-C9-C10-C11 -158° | 4.47

## COC(=O)[C@@H]1CCC[C@@H](C=O)O1

- 1: C1-O2-C3-O4 0°; O2-C3-C5-C6 -61°; C8-C9-C10-O11 -41°; C3 on C5 axial; C10 on C9 equatorial | 0.00
- 2: C1-O2-C3-O4 0°; O2-C3-C5-C6 150°; C8-C9-C10-O11 -55°; C3 on C5 axial; C10 on C9 equatorial | 0.53
- 3: C1-O2-C3-O4 -1°; O2-C3-C5-C6 94°; C8-C9-C10-O11 -26°; C3 on C5 equatorial; C10 on C9 axial | 2.05
- 4: C1-O2-C3-O4 0°; O2-C3-C5-C6 -71°; C8-C9-C10-O11 122°; C3 on C5 equatorial; C10 on C9 axial | 2.84
- 5: C1-O2-C3-O4 -1°; O2-C3-C5-C6 148°; C8-C9-C10-O11 119°; C3 on C5 axial; C10 on C9 equatorial | 2.94

## COC(=O)[C@@H]1CCC[C@H](C=O)O1

- 1: C1-O2-C3-O4 -1°; O2-C3-C5-C6 -72°; C8-C9-C10-O11 54°; C3 on C5 equatorial; C10 on C9 equatorial | 0.00
- 2: C1-O2-C3-O4 0°; O2-C3-C5-C6 107°; C8-C9-C10-O11 51°; C3 on C5 equatorial; C10 on C9 equatorial | 0.04
- 3: C1-O2-C3-O4 -2°; O2-C3-C5-C6 91°; C8-C9-C10-O11 -121°; C3 on C5 equatorial; C10 on C9 equatorial | 2.65
- 4: C1-O2-C3-O4 0°; O2-C3-C5-C6 -71°; C8-C9-C10-O11 -120°; C3 on C5 equatorial; C10 on C9 equatorial | 3.23
- 5: C1-O2-C3-O4 -1°; O2-C3-C5-C6 -73°; C8-C9-C10-O11 16° | 4.49

## COC(=O)[C@@H]1CCC[C@@H](N)O1

- 1: C1-O2-C3-O4 2°; O2-C3-C5-C6 173°; C8-C9-N10-H23 53°; C3 on C5 equatorial; N10 on C9 axial | 0.00
- 2: C1-O2-C3-O4 -1°; O2-C3-C5-C6 91°; C8-C9-N10-H23 177°; C3 on C5 equatorial; N10 on C9 axial | 0.02
- 3: C1-O2-C3-O4 1°; O2-C3-C5-C6 170°; C8-C9-N10-H23 -50°; C3 on C5 equatorial; N10 on C9 axial | 0.62
- 4: C1-O2-C3-O4 -1°; O2-C3-C5-C6 -73°; C8-C9-N10-H23 62° | 0.87
- 5: C1-O2-C3-O4 0°; O2-C3-C5-C6 102°; C8-C9-N10-H23 179° | 1.61

## COC(=O)[C@@H]1CCC[C@H](NC(C)=O)O1

- 1: C1-O2-C3-O4 -1°; O2-C3-C5-C6 -74°; C8-C9-N10-C11 82°; C9-N10-C11-C12 178°; C3 on C5 equatorial; N10 on C9 equatorial | 0.00
- 2: C1-O2-C3-O4 0°; O2-C3-C5-C6 98°; C8-C9-N10-C11 79°; C9-N10-C11-C12 178°; C3 on C5 equatorial; N10 on C9 equatorial | 0.30
- 3: C1-O2-C3-O4 1°; O2-C3-C5-C6 163°; C8-C9-N10-C11 172°; C9-N10-C11-C12 -16°; C3 on C5 equatorial; N10 on C9 equatorial | 0.31
- 4: C1-O2-C3-O4 1°; O2-C3-C5-C6 165°; C8-C9-N10-C11 84°; C9-N10-C11-C12 174°; C3 on C5 equatorial; N10 on C9 equatorial | 0.56
- 5: C1-O2-C3-O4 0°; O2-C3-C5-C6 -70°; C8-C9-N10-C11 169°; C9-N10-C11-C12 -15°; C3 on C5 equatorial; N10 on C9 equatorial | 0.79